# Isomers of C9H12O2 (calculated, isolated molecules, 298.15 K, ±0.5 kcal/mol)

| isomer | ΔH relative to the lowest isomer listed (kcal/mol) |
| --- | --- |
| O=C(O)CC1=C[C@@H](C2CC2)C1 | 0.0 |
| C#CC[C@@H](O)C(=O)CC1CC1 | 24.1 |